Computed enthalpies of isomers of C7H10F3NO3 (isolated molecules, 298.15 K, ±0.2 kcal/mol)

| isomer | enthalpy above the lowest of these (kcal/mol) |
| --- | --- |
| O=C(O)[C@H]1CCN[C@H](OC(F)(F)F)C1 | 0.0 |
| O=C(O)[C@H]1CCN[C@@H](OC(F)(F)F)C1 | 1.3 |